**Effects of one substituent, computed (gas phase, 298.15 K, from a machine-learned potential, ±0.5 kcal/mol)**

**Addition of hydrogen cyanide to the carbonyl group with C#N**

| substituent | molecule | product | reaction enthalpy (kcal/mol) |
| --- | --- | --- | --- |
| trifluoromethoxy | C#CCC(CC=O)OC(F)(F)F | C#CCC(CC(O)C#N)OC(F)(F)F | -14.8 |
| cyclopropyl | C#CCC(CC=O)C1CC1 | C#CCC(CC(O)C#N)C1CC1 | -11.5 |
| H | C#CCCCC=O | C#CCCCC(O)C#N | -12.2 |
| difluoromethyl | C#CCC(CC=O)C(F)F | C#CCC(CC(O)C#N)C(F)F | -11.1 |
| methyl | C#CCC(C)CC=O | C#CCC(C)CC(O)C#N | -12.8 |
| hydroxy | C#CCC(O)CC=O | C#CCC(O)CC(O)C#N | -13.1 |
| cyanomethyl | C#CCC(CC#N)CC=O | C#CCC(CC#N)CC(O)C#N | -11.4 |

**Bond dissociation enthalpy**

| substituent | molecule | product | bond dissociation enthalpy (kcal/mol) |
| --- | --- | --- | --- |
| carboxymethyl | O=CC(Br)CCC(=O)O | O=C[C](Br)CCC(=O)O + [H] | 88.7 |
| silyl | O=CC(Br)C[SiH3] | O=C[C](Br)C[SiH3] + [H] | 84.4 |
| tert-butyl | CC(C)(C)CC(Br)C=O | CC(C)(C)C[C](Br)C=O + [H] | 85.5 |
| 4-chlorophenyl | O=CC(Br)Cc1ccc(Cl)cc1 | O=C[C](Br)Cc1ccc(Cl)cc1 + [H] | 86.9 |
| H | CC(Br)C=O | C[C](Br)C=O + [H] | 86.8 |
| 4-(trifluoromethyl)phenyl | O=CC(Br)Cc1ccc(C(F)(F)F)cc1 | O=C[C](Br)Cc1ccc(C(F)(F)F)cc1 + [H] | 86.9 |

| substituent | molecule | product | bond dissociation enthalpy (kcal/mol) |
| --- | --- | --- | --- |
| methylsulfonyl | CS(=O)(=O)c1cc(CN)ccn1 | CS(=O)(=O)c1cc(CN)c[c]n1 + [H] | 108.5 |
| cyano | N#Cc1cc(CN)ccn1 | N#Cc1cc(CN)c[c]n1 + [H] | 108.2 |
| fluoro | NCc1ccnc(F)c1 | NCc1c[c]nc(F)c1 + [H] | 108.6 |
| acetyl | CC(=O)c1cc(CN)ccn1 | CC(=O)c1cc(CN)c[c]n1 + [H] | 107.7 |
| acetamido | CC(=O)Nc1cc(CN)ccn1 | CC(=O)Nc1cc(CN)c[c]n1 + [H] | 108.0 |
| methoxy | COc1cc(CN)ccn1 | COc1cc(CN)c[c]n1 + [H] | 108.0 |
| hydroxy | NCc1ccnc(O)c1 | NCc1c[c]nc(O)c1 + [H] | 108.6 |
| methoxycarbonyl | COC(=O)c1cc(CN)ccn1 | COC(=O)c1cc(CN)c[c]n1 + [H] | 107.4 |
| cyclopropyl | NCc1ccnc(C2CC2)c1 | NCc1c[c]nc(C2CC2)c1 + [H] | 106.8 |
| ethyl | CCc1cc(CN)ccn1 | CCc1cc(CN)c[c]n1 + [H] | 106.8 |
| H | NCc1ccncc1 | NCc1c[c]ncc1 + [H] | 107.2 |
| ethynyl | C#Cc1cc(CN)ccn1 | C#Cc1cc(CN)c[c]n1 + [H] | 107.3 |